Calculated geometry and vibrations (isolated molecules, Å, at the energy minimum)

FC(F)(F)O[C@@]12CCC[C@H]1CC2, C8H11F3O:

Vibrational wavenumbers, cm⁻¹: 50, 80, 145, 162, 228, 247, 310, 342, 391, 464, 488, 517, 565, 623, 632, 675, 696, 758, 796, 811, 842, 869, 901, 914, 944, 982, 1002, 1022, 1047, 1062, 1131, 1158, 1181, 1191, 1196, 1207, 1235, 1238, 1257, 1261, 1268, 1285, 1314, 1323, 1333, 1348, 1410, 1483, 1490, 1503, 1507, 1518, 3029, 3072, 3079, 3085, 3086, 3096, 3118, 3137, 3146, 3154, 3164
Zero-point energy: 116.6 kcal/mol
Entropy at 298.15 K (vibrations below 60 cm^-1 counted as 60): 414.8 J/(mol K)
Rotational constants (GHz): 1.470, 0.829, 0.688

23
FC(F)(F)O[C@@]12CCC[C@H]1CC2
H 0.874 2.012 1.966
H -0.077 -0.382 -2.615
H -1.769 -1.183 0.824
F -0.090 -2.913 0.740
O 0.708 -1.068 -0.214
H 1.928 0.692 -1.494
C 0.725 1.078 1.430
C 1.008 1.265 -1.442
C -0.553 0.311 1.937
H 1.612 0.461 1.551
C 0.359 1.257 -0.032
H -1.069 1.029 -2.161
F -0.599 -2.513 -1.307
C -1.366 -0.184 0.686
C -0.321 -0.039 -0.397
H 1.139 2.231 -1.922
H -2.194 0.490 0.467
H -0.439 2.004 -0.080
H -0.263 -0.538 2.551
H -1.173 0.961 2.552
C -0.226 0.402 -1.878
C 0.359 -2.341 -0.389
F 1.427 -3.031 -0.772

N#C[C@@H](Cc1cccc(N)c1NOC(N)=O)c1nsc(F)n1, C12H11FN6O2S:

Vibrational wavenumbers, cm⁻¹: 24, 39, 40, 59, 76, 80, 90, 120, 131, 152, 163, 222, 239, 255, 268, 300, 316, 317, 328, 359, 394, 406, 434, 453, 478, 503, 508, 547, 565, 583, 591, 603, 615, 653, 684, 690, 750, 759, 766, 774, 781, 786, 817, 828, 851, 875, 880, 904, 949, 980, 983, 1006, 1047, 1050, 1082, 1110, 1141, 1160, 1188, 1197, 1234, 1245, 1279, 1301, 1317, 1330, 1347, 1359, 1374, 1412, 1479, 1497, 1501, 1513, 1526, 1574, 1635, 1642, 1650, 1677, 1806, 2295, 3075, 3111, 3133, 3174, 3188, 3205, 3492, 3512, 3532, 3626, 3731
Zero-point energy: 149.7 kcal/mol
Entropy at 298.15 K (vibrations below 60 cm^-1 counted as 60): 606.7 J/(mol K)
Rotational constants (GHz): 0.439, 0.183, 0.144

33
N#C[C@@H](Cc1cccc(N)c1NOC(N)=O)c1nsc(F)n1
O -1.041 1.344 0.021
H -2.155 0.877 -1.984
C 1.193 -0.436 0.915
H -1.708 -0.614 4.281
C -0.096 1.986 -4.106
H 2.615 -2.031 0.760
C 0.294 -1.731 3.213
C -2.321 0.869 0.057
N 1.988 -2.583 -2.326
C 1.798 -1.616 1.335
O -2.942 0.673 1.077
C 0.896 -0.319 -1.579
H -0.060 -2.239 4.101
C 0.863 0.668 -2.714
N -0.349 1.134 -3.168
N -0.385 1.378 1.304
H 1.838 -3.157 2.827
H -1.101 1.658 1.966
C 0.126 0.093 1.653
C -0.354 -0.566 2.796
H 2.709 0.136 -0.494
N -2.757 0.678 -1.199
C 1.358 -2.249 2.492
C 1.501 -1.584 -2.008
S 1.568 2.211 -4.419
H -2.201 0.227 2.936
C 1.637 0.253 -0.343
H 1.415 1.316 -0.278
F -1.034 2.624 -4.758
H -3.716 0.422 -1.329
N -1.413 -0.016 3.526
H -0.137 -0.527 -1.306
N 1.969 1.120 -3.249

NS(=O)(=O)[C@@H]1CC[C@@H]2CCCC[C@H]21, C9H17NO2S:

Vibrational wavenumbers, cm⁻¹: 32, 62, 106, 160, 186, 192, 237, 240, 312, 318, 339, 386, 415, 440, 473, 476, 526, 571, 575, 614, 648, 739, 806, 853, 855, 877, 886, 909, 941, 953, 959, 993, 1037, 1071, 1075, 1081, 1092, 1100, 1118, 1134, 1168, 1182, 1191, 1217, 1230, 1257, 1279, 1287, 1303, 1321, 1326, 1335, 1352, 1354, 1375, 1377, 1385, 1395, 1409, 1413, 1488, 1491, 1492, 1498, 1508, 1509, 1593, 2971, 3000, 3014, 3016, 3019, 3026, 3045, 3070, 3071, 3078, 3079, 3082, 3100, 3102, 3127, 3536, 3648
Zero-point energy: 165.1 kcal/mol
Entropy at 298.15 K (vibrations below 60 cm^-1 counted as 60): 457.9 J/(mol K)
Rotational constants (GHz): 1.362, 0.495, 0.408

30
NS(=O)(=O)[C@@H]1CC[C@@H]2CCCC[C@H]21
C -0.094 -0.212 1.344
H -1.121 0.382 -0.442
H 0.064 1.566 -2.302
H 0.103 2.499 0.106
H 1.857 -0.876 -2.694
H -1.769 0.251 4.214
H 0.508 -1.064 1.664
H -0.220 -2.171 -2.986
C 0.955 0.972 -2.074
H -1.485 -1.399 4.110
O -2.141 -1.757 1.749
C 0.909 1.824 0.400
H 1.822 1.567 -2.366
H 0.654 -2.083 -0.663
O -2.472 0.708 1.886
C 0.564 1.137 1.735
H 1.828 2.405 0.459
H 1.887 0.084 -0.372
S -1.670 -0.456 2.111
C -0.218 -0.186 -0.184
C 0.982 0.669 -0.589
C -0.248 -1.232 -2.433
H -0.101 1.746 2.343
H -1.189 -0.740 -2.695
C 0.917 -0.340 -2.862
C -0.241 -1.509 -0.928
N -1.293 -0.488 3.718
H 0.858 -0.137 -3.932
H 1.460 0.944 2.322
H -1.106 -2.105 -0.639

NS(=O)(=O)[C@@H]1CC[C@H]2CCCC[C@@H]21, C9H17NO2S:

Vibrational wavenumbers, cm⁻¹: 58, 75, 124, 163, 186, 205, 240, 246, 315, 325, 332, 381, 417, 433, 475, 488, 522, 553, 587, 638, 689, 709, 800, 844, 858, 879, 882, 899, 927, 947, 964, 989, 1027, 1061, 1069, 1085, 1087, 1109, 1119, 1139, 1163, 1179, 1194, 1224, 1229, 1259, 1283, 1291, 1304, 1314, 1328, 1339, 1354, 1356, 1375, 1383, 1389, 1399, 1401, 1414, 1488, 1490, 1492, 1495, 1506, 1508, 1592, 2980, 3005, 3015, 3020, 3025, 3036, 3046, 3068, 3070, 3077, 3081, 3092, 3099, 3101, 3126, 3538, 3650
Zero-point energy: 165.3 kcal/mol
Entropy at 298.15 K (vibrations below 60 cm^-1 counted as 60): 453.5 J/(mol K)
Rotational constants (GHz): 1.290, 0.550, 0.447

30
NS(=O)(=O)[C@@H]1CC[C@H]2CCCC[C@@H]21
H 3.469 -1.422 2.091
H 2.236 0.662 -0.679
H -0.156 2.590 0.797
C -1.845 -0.552 -1.931
H 1.550 0.498 2.178
O 1.180 -1.976 1.312
S 2.067 -1.369 0.366
H -0.440 -1.790 -0.861
H -2.212 1.829 -0.490
H -0.434 1.800 2.349
C 1.489 0.274 0.013
H -2.912 1.090 0.944
H -3.776 0.013 -1.147
C 0.075 0.286 -0.610
C -0.076 1.641 1.333
H -2.239 -1.387 -2.511
H 4.265 -1.476 0.616
C -2.784 -0.235 -0.768
O 2.381 -2.011 -0.872
C -0.427 -0.875 -1.457
H -2.895 -1.127 -0.146
H -0.886 -0.336 1.190
H 2.114 1.919 1.319
C 1.372 1.124 1.304
C -0.847 0.570 0.575
N 3.497 -1.084 1.141
H -1.808 0.310 -2.605
H 0.232 -1.058 -2.306
C -2.247 0.906 0.098
H 0.055 1.184 -1.242

NS(=O)(=O)[C@@H]1CC[C@H]2CCCC[C@H]21, C9H17NO2S:

Vibrational wavenumbers, cm⁻¹: 39, 66, 133, 160, 172, 190, 239, 257, 315, 328, 345, 389, 412, 425, 467, 512, 549, 590, 608, 648, 666, 758, 798, 826, 855, 872, 899, 909, 927, 934, 953, 1007, 1017, 1040, 1062, 1072, 1081, 1092, 1114, 1129, 1168, 1178, 1182, 1201, 1240, 1251, 1278, 1287, 1305, 1312, 1333, 1343, 1349, 1360, 1375, 1378, 1387, 1399, 1404, 1411, 1489, 1491, 1494, 1498, 1506, 1509, 1593, 3013, 3016, 3021, 3028, 3036, 3044, 3055, 3070, 3075, 3077, 3080, 3089, 3096, 3100, 3126, 3536, 3647
Zero-point energy: 165.4 kcal/mol
Entropy at 298.15 K (vibrations below 60 cm^-1 counted as 60): 454.0 J/(mol K)
Rotational constants (GHz): 1.304, 0.535, 0.448

30
NS(=O)(=O)[C@@H]1CC[C@H]2CCCC[C@H]21
H 0.950 -3.377 0.034
C -0.918 0.387 0.221
H -0.899 -2.093 -1.065
C 0.924 1.944 -0.184
H 1.703 2.504 0.334
C 0.860 -2.301 0.191
O -3.045 -0.736 -0.765
H 3.082 0.300 0.703
S -2.559 0.566 -0.422
H 2.823 -1.844 -0.556
H -1.031 2.553 0.584
H 2.778 -2.125 1.177
H -1.022 -0.320 1.043
C 2.102 -0.164 0.580
H 0.634 -1.926 -1.902
H -0.330 0.243 -1.836
H -0.063 1.666 1.744
H 2.001 0.526 -1.448
C -0.323 1.734 0.690
O -2.561 1.630 -1.379
H -3.829 1.990 0.712
H -4.098 0.398 1.165
C 0.023 -0.156 -0.880
N -3.413 1.088 0.892
C 2.236 -1.664 0.350
H 0.296 -2.171 1.120
C 1.361 0.531 -0.563
C 0.105 -1.677 -0.978
H 0.651 2.497 -1.083
H 1.563 -0.002 1.520

C=Cc1cc(N(C)C)cc(N(C)O)c1, C11H16N2O:

Vibrational wavenumbers, cm⁻¹: 23, 43, 56, 110, 139, 152, 163, 174, 209, 231, 238, 280, 289, 324, 333, 374, 407, 422, 487, 512, 532, 554, 570, 639, 652, 686, 729, 847, 850, 856, 866, 888, 920, 977, 1002, 1016, 1034, 1075, 1086, 1107, 1134, 1141, 1156, 1163, 1196, 1222, 1268, 1286, 1319, 1338, 1355, 1370, 1397, 1446, 1449, 1456, 1480, 1488, 1489, 1496, 1499, 1512, 1518, 1523, 1539, 1640, 1643, 1683, 2982, 2988, 3018, 3086, 3090, 3121, 3133, 3142, 3149, 3158, 3161, 3203, 3214, 3244, 3269, 3826
Zero-point energy: 159.9 kcal/mol
Entropy at 298.15 K (vibrations below 60 cm^-1 counted as 60): 508.0 J/(mol K)
Rotational constants (GHz): 0.705, 0.593, 0.331

30
C=Cc1cc(N(C)C)cc(N(C)O)c1
H 1.596 -0.443 -3.345
N 1.878 -1.087 -1.336
H -0.549 -0.461 3.677
C -0.905 -0.351 0.976
N -1.707 -0.972 1.982
H 2.806 0.454 -2.412
C 1.899 -2.531 -1.240
C 2.375 -0.532 -2.577
C -1.605 3.838 -0.183
O -1.310 -2.334 2.164
H -2.211 3.557 0.667
H 3.164 -1.176 -2.955
H -2.021 1.473 1.140
H -1.803 0.708 3.207
H -2.268 -0.818 3.977
C -1.201 0.969 0.649
H 0.286 -2.064 0.590
H 0.986 -2.994 -1.632
H 1.073 1.431 -1.805
C 0.536 0.915 -1.024
H -2.078 -2.816 1.849
C -1.567 -0.348 3.294
C -0.473 1.606 -0.352
H -1.724 4.843 -0.560
H 2.749 -2.905 -1.804
H -0.157 3.348 -1.597
C -0.739 2.995 -0.753
H 2.025 -2.846 -0.206
C 0.845 -0.413 -0.699
C 0.098 -1.044 0.310